Dissociation curves of ammonium, [NH4+] and hydroxylamine, NO, H···N, computed (gas phase, molecules kept rigid in the shapes that they have in contact, zero with the same shapes far apart, from a machine-learned potential, ±0.1 kcal/mol):

distance (Å)  interaction energy (kcal/mol)
1.30          -16.7
1.50          -27.1
1.70          -29.3
1.90          -28.1
2.10          -25.5
2.40          -21.3
2.70          -17.6
3.20          -13.1
3.70          -10.1
4.70          -6.5
5.70          -4.5
7.70          -2.6